# Computed conformers (gas phase, atoms numbered as in the SMILES, hydrogens last, ±0.1 kcal/mol)

## C=CC[C@@H]1C=CCC[C@H]1C=O

conformer: shape | energy above the lowest (kcal/mol)
- 1: C1-C2-C3-C4 121°; C2-C3-C4-C5 64°; C8-C9-C10-O11 116° | 0.00
- 2: C1-C2-C3-C4 117°; C2-C3-C4-C5 -68°; C8-C9-C10-O11 116° | 0.17
- 3: C1-C2-C3-C4 -118°; C2-C3-C4-C5 -169°; C8-C9-C10-O11 -14° | 0.27
- 4: C1-C2-C3-C4 118°; C2-C3-C4-C5 -65°; C8-C9-C10-O11 -18° | 1.10
- 5: C1-C2-C3-C4 110°; C2-C3-C4-C5 -171°; C8-C9-C10-O11 -16° | 1.30

## NC(=O)COC(=O)OC[SiH3]

- 1: H11-N1-C2-O3 179°; N1-C2-C4-O5 0°; C2-C4-O5-C6 180°; C4-O5-C6-O7 0°; O5-C6-O8-C9 -179° | 0.00
- 2: H11-N1-C2-O3 -4°; N1-C2-C4-O5 6°; C2-C4-O5-C6 95°; C4-O5-C6-O7 3°; O5-C6-O8-C9 -179° | 0.13
- 3: H11-N1-C2-O3 -167°; N1-C2-C4-O5 57°; C2-C4-O5-C6 -87°; C4-O5-C6-O7 5°; O5-C6-O8-C9 -179°; hydrogen bond N1-H···O7 2.06 Å | 0.50
- 4: H11-N1-C2-O3 -3°; N1-C2-C4-O5 7°; C2-C4-O5-C6 89°; C4-O5-C6-O7 4°; O5-C6-O8-C9 179° | 0.53
- 5: H11-N1-C2-O3 172°; N1-C2-C4-O5 -4°; C2-C4-O5-C6 -97°; C4-O5-C6-O7 -4°; O5-C6-O8-C9 178° | 0.54

## C#CN[C@@H](NC(C)=O)C(=O)O

- 1: C2-N3-C4-N5 88°; N3-C4-N5-C6 -163°; C4-N5-C6-C7 171°; N3-C4-C9-O10 3°; C4-C9-O11-H19 1°; hydrogen bond N3-H···O10 2.10 Å; hydrogen bond O11-H···O8 1.69 Å | 0.00
- 2: C2-N3-C4-N5 79°; N3-C4-N5-C6 63°; C4-N5-C6-C7 170°; N3-C4-C9-O10 -160°; C4-C9-O11-H19 -8°; hydrogen bond N3-H···O8 2.12 Å; hydrogen bond O11-H···N3 2.02 Å | 3.55
- 3: C2-N3-C4-N5 63°; N3-C4-N5-C6 51°; C4-N5-C6-C7 -168°; N3-C4-C9-O10 113°; C4-C9-O11-H19 -10°; hydrogen bond O11-H···O8 1.69 Å | 3.79
- 4: C2-N3-C4-N5 51°; N3-C4-N5-C6 69°; C4-N5-C6-C7 -170°; N3-C4-C9-O10 7°; C4-C9-O11-H19 -179° | 3.85
- 5: C2-N3-C4-N5 60°; N3-C4-N5-C6 66°; C4-N5-C6-C7 -176°; N3-C4-C9-O10 -174°; C4-C9-O11-H19 -180° | 4.30

## CCc1cc(NC)cc(Br)c1C(C)C

- 1: C1-C2-C3-C4 100°; C4-C5-N6-C7 -165°; C9-C11-C12-C13 -63° | 0.00
- 2: C1-C2-C3-C4 99°; C4-C5-N6-C7 18°; C9-C11-C12-C13 -62° | 0.15
- 3: C1-C2-C3-C4 75°; C4-C5-N6-C7 17°; C9-C11-C12-C13 106° | 0.55
- 4: C1-C2-C3-C4 -1°; C4-C5-N6-C7 -165°; C9-C11-C12-C13 67° | 1.06
- 5: C1-C2-C3-C4 -18°; C4-C5-N6-C7 19°; C9-C11-C12-C13 -132° | 1.72